# Geometry (computed, isolated molecules, Å, at the energy minimum)

## N[C@@H](C(=O)c1cnc[nH]1)c1nc[nH]c1O[C@]1(S)C[C@@H]2CCO[C@@H]21, C14H17N5O3S

40
C14H17N5O3S
C -1.58 -1.98 1.93
C -0.50 -2.20 0.84
H -2.95 -2.59 -0.46
H 0.44 4.46 -1.13
H 0.99 -2.84 2.04
O 1.07 2.64 -1.81
N -3.44 -2.77 0.43
H -4.00 -2.40 3.59
O 0.83 0.63 0.10
H 2.69 4.40 0.45
C 3.02 1.61 0.40
C 2.51 3.98 -0.54
H 2.47 2.00 1.25
O -1.25 -1.51 3.00
H 2.54 1.48 -2.60
C -0.71 -1.26 -0.31
C -1.55 -0.52 -2.16
C -2.95 -2.38 1.66
N 0.84 -2.08 1.39
N -5.10 -3.03 1.87
H 3.92 1.10 0.73
H 0.59 3.21 0.12
H -0.37 1.27 -2.18
H 0.87 -1.24 1.96
C 1.05 3.63 -0.77
C -0.10 -0.07 -0.58
S 2.77 -0.81 -1.12
H -2.12 -0.42 -3.06
N -1.62 -1.53 -1.32
H 2.85 4.70 -1.29
H -5.35 -3.43 -0.20
H 2.37 -1.52 -0.05
C 2.11 0.76 -0.51
C -4.00 -2.57 2.53
C 3.21 2.64 -0.74
H 4.22 2.73 -1.12
C 2.22 1.85 -1.63
C -4.72 -3.12 0.61
H -0.63 -3.21 0.45
N -0.64 0.39 -1.76

Rotational constants (GHz): 0.545, 0.135, 0.130

## Cc1sc(/C=N/c2onnc2S(C)(=O)=O)c(C(=O)O)c1O, C10H9N3O6S2

30
C10H9N3O6S2
H 5.00 1.85 -0.70
C 4.67 0.82 -0.83
S 3.51 0.52 0.46
H -3.76 2.99 2.30
C 3.11 -1.16 0.22
C -2.25 -0.26 -0.40
C -3.37 0.57 -0.12
S -1.61 1.26 1.57
C -4.15 2.44 1.44
C -3.16 1.45 0.93
N 3.60 -3.25 -0.07
C -1.19 0.02 0.47
N 4.09 -2.12 0.17
H 4.18 0.68 -1.79
H -4.43 -0.14 -1.46
H -5.07 1.94 1.74
C 1.91 -1.80 -0.01
O -3.41 -1.30 -2.15
C 0.13 -0.50 0.61
O 2.31 1.27 0.19
H -0.58 -1.90 -1.22
O -1.38 -2.05 -1.80
O 2.18 -3.09 -0.19
O -4.53 0.56 -0.77
H 0.73 -0.07 1.42
N 0.61 -1.43 -0.15
H -4.41 3.15 0.66
O 4.17 0.66 1.71
C -2.37 -1.24 -1.51
H 5.51 0.13 -0.70

Rotational constants (GHz): 0.478, 0.153, 0.126